A relaxed molecule: calculated positions (Å); atoms in the order of the SMILES, hydrogens last

**C=CO[C@H](/C=C\B(O)O)CCO**

atom  x (Å)   y (Å)   z (Å)
C1    0.286   2.393   1.897
C2    -0.965  1.951   1.752
O3    -1.392  0.849   1.090
C4    -0.383  0.035   0.486
C5    0.147   0.715   -0.748
C6    1.344   0.514   -1.319
B7    2.487   -0.414  -0.810
O8    2.306   -1.215  0.278
O9    3.710   -0.460  -1.423
C10   -1.041  -1.302  0.169
C11   -2.183  -1.202  -0.826
O12   -2.759  -2.474  -1.092
H13   0.442   3.291   2.473
H14   1.145   1.907   1.465
H15   -1.805  2.474   2.185
H16   0.419   -0.133  1.205
H17   -0.554  1.409   -1.202
H18   1.529   1.080   -2.228
H19   3.101   -1.717  0.477
H20   3.780   0.125   -2.176
H21   -1.411  -1.721  1.108
H22   -0.277  -1.976  -0.220
H23   -1.819  -0.843  -1.788
H24   -2.939  -0.499  -0.469
H25   -3.166  -2.788  -0.283

Double bonds: C1=C2, C5=C6

Angles: C1–C2–O3 128°, C2–O3–C4 117°, O3–C4–C5 110°, O3–C4–C10 106°, C5–C4–C10 112°, C4–C5–C6 127°, C5–C6–B7 127°, C6–B7–O8 121°, C6–B7–O9 122°, O8–B7–O9 117°, C4–C10–C11 114°, C10–C11–O12 112°

C4 [C@H]: H16, C5, C10 anticlockwise seen from O3
C5=C6 Z: C4 and B7 on the same side